Bond dissociation enthalpy by substituent (computed, isolated molecules, 298.15 K, ±3 kJ/mol):

{"substituent": "fluoro", "molecule": "COCC(=O)Nc1cccc(F)c1", "product": "COCC(=O)Nc1c[c]cc(F)c1 + [H]", "bond_dissociation_enthalpy_kj_per_mol": 473.4}
{"substituent": "H", "molecule": "COCC(=O)Nc1ccccc1", "product": "COCC(=O)Nc1c[c]ccc1 + [H]", "bond_dissociation_enthalpy_kj_per_mol": 470.9}
{"substituent": "acetoxy", "molecule": "COCC(=O)Nc1cccc(OC(C)=O)c1", "product": "COCC(=O)Nc1c[c]cc(OC(C)=O)c1 + [H]", "bond_dissociation_enthalpy_kj_per_mol": 473.2}
{"substituent": "aminomethyl", "molecule": "COCC(=O)Nc1cccc(CN)c1", "product": "COCC(=O)Nc1c[c]cc(CN)c1 + [H]", "bond_dissociation_enthalpy_kj_per_mol": 470.7}
{"substituent": "methoxycarbonyl", "molecule": "COCC(=O)Nc1cccc(C(=O)OC)c1", "product": "COCC(=O)Nc1c[c]cc(C(=O)OC)c1 + [H]", "bond_dissociation_enthalpy_kj_per_mol": 472.2}
{"substituent": "carbamoyl", "molecule": "COCC(=O)Nc1cccc(C(N)=O)c1", "product": "COCC(=O)Nc1c[c]cc(C(N)=O)c1 + [H]", "bond_dissociation_enthalpy_kj_per_mol": 472.5}
{"substituent": "phenyl", "molecule": "COCC(=O)Nc1cccc(-c2ccccc2)c1", "product": "COCC(=O)Nc1c[c]cc(-c2ccccc2)c1 + [H]", "bond_dissociation_enthalpy_kj_per_mol": 471.5}
{"substituent": "isopropyl", "molecule": "COCC(=O)Nc1cccc(C(C)C)c1", "product": "COCC(=O)Nc1c[c]cc(C(C)C)c1 + [H]", "bond_dissociation_enthalpy_kj_per_mol": 471.0}

{"substituent": "methyl", "molecule": "Cc1ccc2c(Cc3ccccc3)c[nH]c2c1", "product": "Cc1[c]cc2c(Cc3ccccc3)c[nH]c2c1 + [H]", "bond_dissociation_enthalpy_kj_per_mol": 472.3}
{"substituent": "ethynyl", "molecule": "C#Cc1ccc2c(Cc3ccccc3)c[nH]c2c1", "product": "C#Cc1[c]cc2c(Cc3ccccc3)c[nH]c2c1 + [H]", "bond_dissociation_enthalpy_kj_per_mol": 478.0}
{"substituent": "fluoro", "molecule": "Fc1ccc2c(Cc3ccccc3)c[nH]c2c1", "product": "Fc1[c]cc2c(Cc3ccccc3)c[nH]c2c1 + [H]", "bond_dissociation_enthalpy_kj_per_mol": 482.7}
{"substituent": "H", "molecule": "c1ccc(Cc2c[nH]c3ccccc23)cc1", "product": "[c]1ccc2[nH]cc(Cc3ccccc3)c2c1 + [H]", "bond_dissociation_enthalpy_kj_per_mol": 472.9}
{"substituent": "hydroxy", "molecule": "Oc1ccc2c(Cc3ccccc3)c[nH]c2c1", "product": "Oc1[c]cc2c(Cc3ccccc3)c[nH]c2c1 + [H]", "bond_dissociation_enthalpy_kj_per_mol": 474.8}
{"substituent": "formyl", "molecule": "O=Cc1ccc2c(Cc3ccccc3)c[nH]c2c1", "product": "O=Cc1[c]cc2c(Cc3ccccc3)c[nH]c2c1 + [H]", "bond_dissociation_enthalpy_kj_per_mol": 475.7}
{"substituent": "bromo", "molecule": "Brc1ccc2c(Cc3ccccc3)c[nH]c2c1", "product": "Brc1[c]cc2c(Cc3ccccc3)c[nH]c2c1 + [H]", "bond_dissociation_enthalpy_kj_per_mol": 478.2}
{"substituent": "ethyl", "molecule": "CCc1ccc2c(Cc3ccccc3)c[nH]c2c1", "product": "CCc1[c]cc2c(Cc3ccccc3)c[nH]c2c1 + [H]", "bond_dissociation_enthalpy_kj_per_mol": 472.1}

{"substituent": "cyclopropyl", "molecule": "CC(=O)NCOc1cccc(C2CC2)c1", "product": "CC(=O)NCOc1c[c]cc(C2CC2)c1 + [H]", "bond_dissociation_enthalpy_kj_per_mol": 470.5}
{"substituent": "H", "molecule": "CC(=O)NCOc1ccccc1", "product": "CC(=O)NCOc1c[c]ccc1 + [H]", "bond_dissociation_enthalpy_kj_per_mol": 470.4}
{"substituent": "carbamoyl", "molecule": "CC(=O)NCOc1cccc(C(N)=O)c1", "product": "CC(=O)NCOc1c[c]cc(C(N)=O)c1 + [H]", "bond_dissociation_enthalpy_kj_per_mol": 471.5}
{"substituent": "phenyl", "molecule": "CC(=O)NCOc1cccc(-c2ccccc2)c1", "product": "CC(=O)NCOc1c[c]cc(-c2ccccc2)c1 + [H]", "bond_dissociation_enthalpy_kj_per_mol": 470.9}
{"substituent": "carboxy", "molecule": "CC(=O)NCOc1cccc(C(=O)O)c1", "product": "CC(=O)NCOc1c[c]cc(C(=O)O)c1 + [H]", "bond_dissociation_enthalpy_kj_per_mol": 472.4}
{"substituent": "vinyl", "molecule": "C=Cc1cccc(OCNC(C)=O)c1", "product": "C=Cc1c[c]cc(OCNC(C)=O)c1 + [H]", "bond_dissociation_enthalpy_kj_per_mol": 471.3}
{"substituent": "cyano", "molecule": "CC(=O)NCOc1cccc(C#N)c1", "product": "CC(=O)NCOc1c[c]cc(C#N)c1 + [H]", "bond_dissociation_enthalpy_kj_per_mol": 473.8}
{"substituent": "methoxycarbonyl", "molecule": "COC(=O)c1cccc(OCNC(C)=O)c1", "product": "COC(=O)c1c[c]cc(OCNC(C)=O)c1 + [H]", "bond_dissociation_enthalpy_kj_per_mol": 472.2}